Reaction energies (calculated, isolated molecules, 298.15 K, machine-learned potential, ±0.9 kcal/mol):

reaction	ΔH (kcal/mol)
COC(=O)CCc1cccc(N(C)C)c1 + ClCl (chlorine) -> COC(=O)CCc1cccc(N(C)C)c1Cl + Cl (hydrogen chloride)	-27.7
COC(=O)CCc1cccc(N(C)C)c1 + O (water) -> CN(C)c1cccc(CCC(=O)O)c1 + CO (methanol)	5.0